Reaction enthalpies from bond strengths, calculated (isolated molecules, 298.15 K, bond dissociation enthalpies in kcal/mol, from a machine-learned potential, ±0.6 kcal/mol):

NC(C(=O)NC[N+](=O)[O-])C1CC1 + methane (C) → CC(N)C1CC1 + O=CNC[N+](=O)[O-]: ΔH 10.4 kcal/mol
  broken: C-C in NC(C(=O)NC[N+](=O)[O-])C1CC1 84.7, C-H in methane (C) 104.7
  formed: C-C in CC(N)C1CC1 83.0, C-H in O=CNC[N+](=O)[O-] 96.0

OCC=CC=Cc1ccncc1 + chloromethane (CCl) → CC=CC=CCO + Clc1ccncc1: ΔH 2.6 kcal/mol
  broken: C-C in OCC=CC=Cc1ccncc1 117.6, C-Cl in chloromethane (CCl) 83.6
  formed: C-C in CC=CC=CCO 102.6, C-Cl in Clc1ccncc1 96.0

CC(=O)OC=CC1CC1CN + chloromethane (CCl) → CCC1CC1C=COC(C)=O + NCl: ΔH 18.6 kcal/mol
  broken: C-N in CC(=O)OC=CC1CC1CN 84.0, C-Cl in chloromethane (CCl) 83.6
  formed: C-C in CCC1CC1C=COC(C)=O 87.7, N-Cl in NCl 61.3

Nc1ccccc1Br + hydrogen ([H][H]) → hydrogen bromide (Br) + aniline (Nc1ccccc1): ΔH -12.4 kcal/mol
  broken: Br-C in Nc1ccccc1Br 83.9, H-H in hydrogen ([H][H]) 104.1
  formed: Br-H in hydrogen bromide (Br) 87.2, C-H in aniline (Nc1ccccc1) 113.2

N#CCSCC1CC1 + water (O) → hydroxymethylcyclopropane (OCC1CC1) + N#CCS: ΔH 13.6 kcal/mol
  broken: C-S in N#CCSCC1CC1 74.9, O-H in water (O) 118.6
  formed: C-O in hydroxymethylcyclopropane (OCC1CC1) 91.9, S-H in N#CCS 88.0